Calculated conformers of O=C/C=C\B(O)O (gas phase, atoms numbered as in the SMILES, hydrogens last, ±0.1 kcal/mol)

conformer: shape | ΔE (kcal/mol)
- 1: O1-C2-C3-C4 0°; C3-C4-B5-O6 0°; C4-B5-O6-H11 0°; C4-B5-O7-H12 -180°; hydrogen bond O6-H···O1 1.74 Å | 0.00
- 2: O1-C2-C3-C4 -179°; C3-C4-B5-O6 6°; C4-B5-O6-H11 180°; C4-B5-O7-H12 1° | 3.97
- 3: O1-C2-C3-C4 -177°; C3-C4-B5-O6 53°; C4-B5-O6-H11 2°; C4-B5-O7-H12 -178° | 4.65